Vibrations, computed (gas phase, harmonic)

NNCO[C@H](CNCO)O[C@H]1CSC[C@@]1(OCCl)OC(F)(F)F, C10H19ClF3N3O5S:

Vibrational wavenumbers, cm⁻¹: 17, 33, 44, 50, 53, 71, 81, 83, 91, 96, 110, 127, 146, 166, 185, 196, 222, 246, 250, 277, 301, 318, 329, 345, 347, 362, 383, 401, 424, 446, 464, 521, 540, 552, 556, 564, 614, 625, 636, 665, 680, 711, 726, 735, 755, 785, 807, 812, 871, 874, 902, 930, 935, 943, 992, 1007, 1011, 1015, 1019, 1029, 1039, 1067, 1080, 1102, 1125, 1144, 1165, 1177, 1184, 1197, 1208, 1212, 1246, 1247, 1254, 1265, 1276, 1288, 1296, 1315, 1318, 1335, 1346, 1353, 1369, 1373, 1382, 1397, 1408, 1420, 1430, 1478, 1482, 1489, 1491, 1498, 1516, 1519, 1519, 1523, 1690, 3030, 3035, 3060, 3072, 3074, 3092, 3096, 3102, 3109, 3121, 3143, 3144, 3156, 3188, 3446, 3476, 3557, 3582, 3684
Zero-point energy: 207.1 kcal/mol
Entropy at 298.15 K (vibrations below 60 cm^-1 counted as 60): 685.8 J/(mol K)
Rotational constants (GHz): 0.342, 0.152, 0.131

NNCO[C@H](CNCO)O[C@@H]1CSC[C@@]1(OCCl)OC(F)(F)F, C10H19ClF3N3O5S:

Vibrational wavenumbers, cm⁻¹: 13, 21, 36, 45, 60, 65, 75, 84, 89, 106, 114, 116, 136, 151, 166, 181, 206, 228, 239, 254, 271, 302, 311, 321, 341, 379, 386, 402, 414, 434, 460, 484, 518, 534, 546, 597, 622, 642, 661, 672, 712, 723, 740, 753, 757, 778, 800, 811, 867, 877, 910, 915, 936, 948, 985, 1000, 1018, 1023, 1032, 1041, 1061, 1068, 1074, 1112, 1121, 1161, 1164, 1167, 1182, 1192, 1201, 1218, 1227, 1241, 1246, 1271, 1279, 1292, 1305, 1312, 1326, 1328, 1344, 1353, 1365, 1372, 1378, 1388, 1402, 1423, 1435, 1453, 1471, 1486, 1496, 1504, 1509, 1510, 1520, 1538, 1687, 2973, 3024, 3029, 3035, 3048, 3081, 3098, 3098, 3117, 3129, 3141, 3144, 3168, 3212, 3476, 3501, 3547, 3594, 3744
Zero-point energy: 206.8 kcal/mol
Entropy at 298.15 K (vibrations below 60 cm^-1 counted as 60): 692.8 J/(mol K)
Rotational constants (GHz): 0.250, 0.201, 0.161

O/N=C\n1cc(Cl)cn1, C4H4ClN3O:

Vibrational wavenumbers, cm⁻¹: 71, 127, 153, 269, 285, 377, 412, 454, 558, 620, 642, 663, 825, 860, 880, 904, 935, 990, 1006, 1134, 1206, 1247, 1334, 1379, 1408, 1434, 1464, 1582, 1732, 3248, 3266, 3331, 3844
Zero-point energy: 55.2 kcal/mol
Entropy at 298.15 K (vibrations below 60 cm^-1 counted as 60): 372.3 J/(mol K)
Rotational constants (GHz): 3.198, 0.804, 0.643

O=[N+]([O-])c1ccc(CBc2ccc(Cl)cc2)cc1, C13H11BClNO2:

Vibrational wavenumbers, cm⁻¹: 12, 18, 36, 56, 65, 98, 120, 189, 224, 264, 284, 312, 354, 367, 375, 415, 416, 446, 491, 506, 529, 621, 630, 638, 643, 702, 719, 761, 769, 793, 826, 846, 850, 858, 869, 873, 910, 980, 982, 993, 996, 1001, 1034, 1035, 1077, 1116, 1120, 1133, 1134, 1147, 1197, 1200, 1206, 1220, 1298, 1315, 1328, 1333, 1346, 1386, 1419, 1446, 1479, 1526, 1531, 1583, 1597, 1632, 1644, 1653, 2598, 3059, 3115, 3181, 3184, 3185, 3190, 3211, 3213, 3236, 3236
Zero-point energy: 134.9 kcal/mol
Entropy at 298.15 K (vibrations below 60 cm^-1 counted as 60): 533.9 J/(mol K)
Rotational constants (GHz): 0.832, 0.134, 0.124